Tautomers (computed, isolated molecules, 298.15 K, machine-learned potential, ±0.4 kcal/mol)

tautomer A	tautomer B	ΔH (A to B) (kcal/mol)	ΔG (A to B) (kcal/mol)
NC(O)=CNCF	NC(=O)CNCF	-21.9	-22.2
N=C(O)CNCF	NC(=O)CNCF	-11.6	-12.0
O=C(O)C1C=NC(Br)=N1	O=C(O)c1c[nH]c(Br)n1	-20.8	-20.5
O=C(O)c1cnc(Br)[nH]1	O=C(O)c1c[nH]c(Br)n1	1.0	1.2
OC(O)=C1C=NC(Br)=N1	O=C(O)c1c[nH]c(Br)n1	-22.5	-22.5
[N-]=[N+]=CCCCC=C(O)O	[N-]=[N+]=CCCCCC(=O)O	-24.5	-25.1